A relaxed molecule, calculated positions (Å). Atoms in the order of the SMILES, hydrogens last

Positions:
O1 -0.289 0.240 1.775
C2 0.563 -0.217 1.065
O3 1.760 -0.639 1.509
C4 0.458 -0.400 -0.428
C5 -0.905 0.031 -0.913
O6 -1.850 -0.680 -1.059
O7 -0.870 1.368 -1.155
Br8 -2.477 2.074 -1.685
H9 1.766 -0.497 2.464
H10 1.251 0.173 -0.905
H11 0.595 -1.452 -0.667

Bonds of each atom but hydrogen, with their lengths:
O1: C2 1.200
C2: O1 1.200, O3 1.345, C4 1.508
O3: C2 1.345, H9 0.966
C4: C2 1.508, C5 1.510, H10 1.088, H11 1.087
C5: C4 1.510, O6 1.192, O7 1.359
O6: C5 1.192
O7: C5 1.359, Br8 1.834
Br8: O7 1.834

Double bonds: O1=C2, C5=O6

SMILES: O=C(O)CC(=O)OBr